**Isomers (calculated, isolated molecules, 298.15 K)**

**C7H10ClNO2S (±0.9 kJ/mol)**

isomer: relative enthalpy (kJ/mol)
NC(=O)[C@H]1CC[C@@H]2O[C@H](Cl)S[C@H]21: 46
NC(=O)[C@H]1CC[C@H]2O[C@@H](Cl)S[C@@H]21: 45
NC(=O)[C@H]1CC[C@H]2O[C@H](Cl)S[C@@H]21: 35
NC(=O)[C@H]1CC[C@H]2O[C@@H](Cl)S[C@H]21: 0

**C6H11ClFNO (±0.8 kJ/mol)**

CO/C(CCCl)=N\CCF: 17
CO/C(CCCl)=N/CCF: 0

**C13H15BrN2O2S (±3 kJ/mol)**

CC(C)c1cc(Br)ccc1S(=O)(=O)Nc1cc[nH]c1: 78
CCSc1nc(C)nc2c(Br)c(CO)c(O)c(C)c12: 0

**C12H21N2PS (±1.1 kJ/mol)**

CSc1[nH]cnc1C[C@H]1CC[C@@H](P(C)C)C1: 0
CSc1[nH]cnc1C[C@H]1CC[C@H](P(C)C)C1: 0

**C5H5NO3 (±0.8 kJ/mol)**

C#C/C=N\OC(=O)CO: 0
C#C/C=N/OC(=O)CO: 0

**C12H17N (±1 kJ/mol)**

C[C@H]1CC[C@H](c2ccc(N)cc2)C1: 1
C[C@H]1CC[C@@H](c2ccc(N)cc2)C1: 0